Calculated bond strengths (gas phase, 298.15 K, ±2 kJ/mol)

CSCC(=O)SCS(C)(=O)=O

bond: radicals formed, bond dissociation enthalpy (kJ/mol)
C-S: [CH2]SC(=O)CSC + C[S](=O)=O, 273
C-S: C[S] + [CH2]C(=O)SCS(C)(=O)=O, 286
C-S: CSCC(=O)SC[S](=O)=O + methyl radical ([CH3]), 310
C-S: CSCC(=O)[S] + [CH2]S(C)(=O)=O, 313
C-S: methyl radical ([CH3]) + CS(=O)(=O)CSC(=O)C[S], 317
C-S: CSC[C]=O + CS(=O)(=O)C[S], 324
C-C: [CH2]SC + CS(=O)(=O)CS[C]=O, 324
C-H: CS[CH]C(=O)SCS(C)(=O)=O + hydrogen atom ([H]), 353
C-H: [CH2]SCC(=O)SCS(C)(=O)=O + hydrogen atom ([H]), 397
C-H: CSCC(=O)S[CH]S(C)(=O)=O + hydrogen atom ([H]), 403
C-H: [CH2]S(=O)(=O)CSC(=O)CSC + hydrogen atom ([H]), 440

CSCC(=O)SCc1ccc(Cl)cc1

C-S: CSCC(=O)[S] + [CH2]c1ccc(Cl)cc1, 255
C-S: C[S] + [CH2]C(=O)SCc1ccc(Cl)cc1, 284
C-S: methyl radical ([CH3]) + O=C(C[S])SCc1ccc(Cl)cc1, 317
C-C: [CH2]SC + O=[C]SCc1ccc(Cl)cc1, 317
C-S: CSC[C]=O + [S]Cc1ccc(Cl)cc1, 323
C-H: CS[CH]C(=O)SCc1ccc(Cl)cc1 + hydrogen atom ([H]), 354
C-H: CSCC(=O)S[CH]c1ccc(Cl)cc1 + hydrogen atom ([H]), 357
C-H: [CH2]SCC(=O)SCc1ccc(Cl)cc1 + hydrogen atom ([H]), 397
C-Cl: CSCC(=O)SCc1cc[c]cc1 + chlorine atom ([Cl]), 407
C-C: [CH2]SC(=O)CSC + Clc1cc[c]cc1, 411
C-H: CSCC(=O)SCc1[c]cc(Cl)cc1 + hydrogen atom ([H]), 473
C-H: CSCC(=O)SCc1c[c]c(Cl)cc1 + hydrogen atom ([H]), 479

CSCSC(=O)CCC#N

C-S: C[S] + [CH2]SC(=O)CCC#N, 283
C-S: [CH2]SC + N#CCCC(=O)[S], 296
C-S: methyl radical ([CH3]) + N#CCCC(=O)SC[S], 316
C-S: CSC[S] + N#CCC[C]=O, 318
C-C: [CH2]C(=O)SCSC + [CH2]C#N, 326
C-C: CSCS[C]=O + [CH2]CC#N, 351
C-H: CS[CH]SC(=O)CCC#N + hydrogen atom ([H]), 380
C-H: CSCSC(=O)C[CH]C#N + hydrogen atom ([H]), 393
C-H: CSCSC(=O)[CH]CC#N + hydrogen atom ([H]), 396
C-H: [CH2]SCSC(=O)CCC#N + hydrogen atom ([H]), 398
C-C: [CH2]CC(=O)SCSC + [C]#N, 504

CSCSC(=O)CCl

C-S: C[S] + [CH2]SC(=O)CCl, 283
C-S: [CH2]SC + O=C([S])CCl, 285
C-S: CSC[S] + O=[C]CCl, 307
C-Cl: [CH2]C(=O)SCSC + chlorine atom ([Cl]), 314
C-S: methyl radical ([CH3]) + O=C(CCl)SC[S], 317
C-C: CSCS[C]=O + [CH2]Cl, 324
C-H: CSCSC(=O)[CH]Cl + hydrogen atom ([H]), 376
C-H: CS[CH]SC(=O)CCl + hydrogen atom ([H]), 376
C-H: [CH2]SCSC(=O)CCl + hydrogen atom ([H]), 397